Conformers, computed (gas phase, atoms numbered as in the SMILES, hydrogens last, ±0.1 kcal/mol)

CC(C)(C)C1CCN(Cl)CC1:

conformer: shape, relative energy (kcal/mol)
1: C1-C2-C5-C6 63°; C2 on C5 equatorial; Cl9 on N8 equatorial, 0.00
2: C1-C2-C5-C6 -58°; C2 on C5 equatorial; Cl9 on N8 axial, 1.47
3: C1-C2-C5-C6 53°; C2 on C5 axial; Cl9 on N8 equatorial, 5.09
4: C1-C2-C5-C6 71°, 6.35

C=Cc1ccnc(C(=O)O)c1:

1: C1-C2-C3-C4 177°; N6-C7-C8-O9 180°; C7-C8-O10-H17 0°; hydrogen bond O10-H···N6 1.97 Å, 0.00
2: C1-C2-C3-C4 -5°; N6-C7-C8-O9 -180°; C7-C8-O10-H17 0°; hydrogen bond O10-H···N6 1.98 Å, 0.14
3: C1-C2-C3-C4 -180°; N6-C7-C8-O9 180°; C7-C8-O10-H17 -180°, 3.91
4: C1-C2-C3-C4 -1°; N6-C7-C8-O9 -180°; C7-C8-O10-H17 -180°, 4.02
5: C1-C2-C3-C4 0°; N6-C7-C8-O9 0°; C7-C8-O10-H17 180°, 5.41